Relaxed molecules, calculated positions (Å). Atoms in the order of the SMILES, hydrogens last

{"atoms": ["O", "C", "C", "C", "O", "O", "H", "H", "H", "H", "H", "H"],
 "positions": [[-1.891, -1.7, 0.404], [-0.878, -1.005, -0.17], [0.17, -0.466, 0.456], [1.217, 0.29, -0.286], [1.176, 1.693, -0.027], [0.0, 2.204, -0.693], [-1.738, -1.752, 1.351], [-1.005, -0.934, -1.241], [0.266, -0.55, 1.534], [2.219, 0.013, 0.042], [1.135, 0.124, -1.361], [-0.67, 2.085, -0.009]]}

Bonds of each atom but hydrogen, with their lengths:
O1: C2 1.356, H7 0.961
C2: O1 1.356, C3 1.334, H8 1.081
C3: C2 1.334, C4 1.489, H9 1.086
C4: C3 1.489, O5 1.427, H10 1.090, H11 1.091
O5: C4 1.427, O6 1.445
O6: O5 1.445, H12 0.965

Double bond: C2=C3

SMILES: O/C=C/COO

{"atoms": ["C", "O", "C", "O", "C", "N", "C", "C", "C", "C", "C", "N", "C", "C", "H", "H", "H", "H", "H", "H", "H", "H", "H", "H", "H", "H"],
 "positions": [[-0.414, 2.202, -2.969], [0.805, 1.87, -2.293], [0.94, 0.569, -2.009], [0.13, -0.276, -2.301], [2.205, 0.305, -1.28], [2.541, -1.097, -1.027], [2.089, -0.284, 0.093], [0.772, -0.482, 0.758], [0.254, 0.538, 1.557], [-0.961, 0.394, 2.209], [-1.693, -0.789, 2.084], [-2.945, -0.915, 2.69], [-1.177, -1.813, 1.292], [0.04, -1.658, 0.64], [-0.38, 3.275, -3.118], [-1.269, 1.923, -2.359], [-0.469, 1.682, -3.921], [3.027, 0.971, -1.501], [1.756, -1.641, -1.378], [2.894, -0.014, 0.766], [0.808, 1.463, 1.665], [-1.349, 1.202, 2.815], [-3.227, -1.867, 2.857], [-3.063, -0.351, 3.515], [-1.734, -2.735, 1.181], [0.415, -2.473, 0.036]]}

Bonds of each atom but hydrogen, with their lengths:
C1: O2 1.433, H15 1.084, H16 1.087, H17 1.086
O2: C1 1.433, C3 1.338
C3: O2 1.338, O4 1.206, C5 1.484
O4: C3 1.206
C5: C3 1.484, N6 1.464, C7 1.499, H18 1.081
N6: C5 1.464, C7 1.456, H19 1.018
C7: C5 1.499, N6 1.456, C8 1.489, H20 1.083
C8: C7 1.489, C9 1.395, C14 1.390
C9: C8 1.395, C10 1.386, H21 1.084
C10: C9 1.386, C11 1.397, H22 1.082
C11: C10 1.397, N12 1.397, C13 1.394
N12: C11 1.397, H23 1.007, H24 1.006
C13: C11 1.394, C14 1.389, H25 1.083
C14: C8 1.390, C13 1.389, H26 1.082

Double bond: C3=O4
Aromatic bonds: C8:C9, C8:C14, C9:C10, C10:C11, C11:C13, C13:C14

SMILES: COC(=O)[C@@H]1N[C@@H]1c1ccc(N)cc1

{"atoms": ["C", "O", "C", "C", "S", "C", "C", "O", "H", "H", "H", "H", "H", "H", "H", "H", "H", "H"],
 "positions": [[2.787, -0.387, -1.298], [2.12, 0.069, -0.144], [1.122, -0.835, 0.268], [0.37, -0.222, 1.424], [-0.615, 1.21, 0.944], [-2.054, 0.365, 0.353], [-3.112, 1.291, -0.188], [-2.17, -0.838, 0.363], [2.095, -0.487, -2.138], [3.267, -1.354, -1.122], [3.547, 0.35, -1.544], [1.578, -1.78, 0.592], [0.434, -1.058, -0.554], [1.068, 0.127, 2.183], [-0.312, -0.95, 1.86], [-4.077, 0.992, 0.215], [-2.907, 2.33, 0.056], [-3.143, 1.177, -1.271]]}

Bonds of each atom but hydrogen, with their lengths:
C1: O2 1.409, H9 1.093, H10 1.094, H11 1.087
O2: C1 1.409, C3 1.408
C3: O2 1.408, C4 1.509, H12 1.098, H13 1.095
C4: C3 1.509, S5 1.803, H14 1.089, H15 1.089
S5: C4 1.803, C6 1.770
C6: S5 1.770, C7 1.506, O8 1.209
C7: C6 1.506, H16 1.088, H17 1.087, H18 1.089
O8: C6 1.209

Double bond: C6=O8

SMILES: COCCSC(C)=O

{"atoms": ["C", "C", "O", "C", "C", "C", "C", "C", "O", "O", "N", "O", "H", "H", "H", "H", "H", "H", "H"],
 "positions": [[1.752, -1.766, -0.958], [2.221, -0.357, -1.186], [3.388, -0.048, -1.212], [1.149, 0.712, -1.419], [-0.001, 0.608, -0.489], [-0.258, 1.112, 0.745], [-1.518, 0.556, 1.068], [-2.326, 0.745, 2.304], [-1.959, 1.437, 3.209], [-3.489, 0.082, 2.325], [-1.977, -0.214, 0.114], [-1.025, -0.188, -0.879], [1.209, -1.825, -0.013], [2.607, -2.433, -0.93], [1.057, -2.068, -1.743], [1.626, 1.684, -1.327], [0.787, 0.597, -2.443], [0.341, 1.774, 1.341], [-3.584, -0.408, 1.497]]}

Bonds of each atom but hydrogen, with their lengths:
C1: C2 1.502, H13 1.091, H14 1.085, H15 1.091
C2: C1 1.502, O3 1.207, C4 1.532
O3: C2 1.207
C4: C2 1.532, C5 1.483, H16 1.087, H17 1.092
C5: C4 1.483, C6 1.358, O12 1.354
C6: C5 1.358, C7 1.415, H18 1.073
C7: C6 1.415, C8 1.489, N11 1.309
C8: C7 1.489, O9 1.197, O10 1.339
O9: C8 1.197
O10: C8 1.339, H19 0.967
N11: C7 1.309, O12 1.376
O12: C5 1.354, N11 1.376

Double bonds: C2=O3, C8=O9
Aromatic bonds: C5:C6, C5:O12, C6:C7, C7:N11, N11:O12

SMILES: CC(=O)Cc1cc(C(=O)O)no1

{"atoms": ["C", "C", "C", "C", "C", "N", "O", "O", "O", "C", "C", "H", "H", "H", "H", "H", "H", "H"],
 "positions": [[-0.833, -2.273, -0.838], [-0.538, -1.156, -0.501], [-0.173, 0.214, -0.12], [0.778, 0.803, -1.124], [2.097, 0.662, -1.215], [2.894, -0.137, -0.304], [2.328, -0.785, 0.567], [4.104, -0.1, -0.48], [-1.296, 1.086, -0.138], [-2.17, 0.961, 0.899], [-2.135, 0.079, 1.896], [-1.096, -3.261, -1.124], [0.271, 0.208, 0.876], [0.303, 1.422, -1.872], [2.704, 1.13, -1.971], [-2.941, 1.712, 0.816], [-2.904, 0.137, 2.649], [-1.395, -0.7, 1.982]]}

Bonds of each atom but hydrogen, with their lengths:
C1: C2 1.203, H12 1.062
C2: C1 1.203, C3 1.468
C3: C2 1.468, C4 1.503, O9 1.422, H13 1.090
C4: C3 1.503, C5 1.330, H14 1.081
C5: C4 1.330, N6 1.450, H15 1.077
N6: C5 1.450, O7 1.224, O8 1.223
O7: N6 1.224
O8: N6 1.223
O9: C3 1.422, C10 1.362
C10: O9 1.362, C11 1.332, H16 1.080
C11: C10 1.332, H17 1.078, H18 1.078

Double bonds: C4=C5, N6=O7, C10=C11
Triple bond: C1#C2

SMILES: C#C[C@@H](/C=C\[N+](=O)[O-])OC=C

{"atoms": ["O", "C", "C", "C", "C", "C", "C", "C", "C", "C", "H", "H", "H", "H", "H", "H", "H", "H"],
 "positions": [[3.841, 1.89, -0.724], [2.578, 2.271, -1.246], [1.486, 1.423, -0.768], [0.611, 0.686, -0.376], [-0.421, -0.179, 0.107], [-1.382, -0.695, -0.768], [-2.38, -1.535, -0.293], [-2.428, -1.871, 1.056], [-1.475, -1.361, 1.931], [-0.476, -0.518, 1.463], [3.946, 0.948, -0.872], [2.42, 3.298, -0.923], [2.587, 2.264, -2.338], [-1.339, -0.432, -1.815], [-3.119, -1.928, -0.976], [-3.206, -2.526, 1.423], [-1.509, -1.619, 2.98], [0.267, -0.116, 2.137]]}

Bonds of each atom but hydrogen, with their lengths:
O1: C2 1.419, H11 0.959
C2: O1 1.419, C3 1.463, H12 1.088, H13 1.092
C3: C2 1.463, C4 1.209
C4: C3 1.209, C5 1.431
C5: C4 1.431, C6 1.398, C10 1.399
C6: C5 1.398, C7 1.388, H14 1.080
C7: C6 1.388, C8 1.391, H15 1.080
C8: C7 1.391, C9 1.391, H16 1.081
C9: C8 1.391, C10 1.388, H17 1.081
C10: C5 1.399, C9 1.388, H18 1.081

Triple bond: C3#C4
Aromatic bonds: C5:C6, C5:C10, C6:C7, C7:C8, C8:C9, C9:C10

SMILES: OCC#Cc1ccccc1